Proton affinities, calculated (gas phase, 298.15 K, from a machine-learned potential, ±2 kJ/mol)

**CC(=O)NCOC(=O)C=CCC#N**

| ion formed | atom | proton affinity (kJ/mol) |
| --- | --- | --- |
| CC(=[OH+])NCOC(=O)C=CCC#N | O | 909.4 |
| CC(=O)NCOC(=O)C=CCC#[NH+] | N | 806.4 |

**O=C(C=CCF)CF**

| ion formed | atom | proton affinity (kJ/mol) |
| --- | --- | --- |
| [OH+]=C(C=CCF)CF | O | 827.2 |

**c1ccc(-c2cnc(-c3ccccc3)cn2)cc1**

| ion formed | atom | proton affinity (kJ/mol) |
| --- | --- | --- |
| c1ccc(-c2c[nH+]c(-c3ccccc3)cn2)cc1 | N | 930.0 |